# Bond strengths (computed, gas phase, 298.15 K, ±2 kJ/mol)

## FC(F)(F)c1ccc(S)s1

| bond | radicals formed | bond dissociation enthalpy (kJ/mol) |
| --- | --- | --- |
| C-H | FC(F)(F)c1c[c]c(S)s1 + [H] | 489.5 |
| C-H | FC(F)(F)c1[c]cc(S)s1 + [H] | 488.8 |
| C-F | [F] + F[C](F)c1ccc(S)s1 | 486.7 |
| C-C | F[C](F)F + Sc1cc[c]s1 | 469.0 |
| C-S | FC(F)(F)c1cc[c]s1 + [SH] | 383.9 |
| S-H | FC(F)(F)c1ccc([S])s1 + [H] | 318.1 |

## O=Cc1ccc2nc(S)[nH]c2c1

| bond | radicals formed | bond dissociation enthalpy (kJ/mol) |
| --- | --- | --- |
| C-H | O=Cc1c[c]c2nc(S)[nH]c2c1 + [H] | 481.4 |
| C-H | O=Cc1[c]c2[nH]c(S)nc2cc1 + [H] | 480.6 |
| C-H | O=Cc1[c]cc2nc(S)[nH]c2c1 + [H] | 476.1 |
| C-C | [CH]=O + Sc1nc2cc[c]cc2[nH]1 | 422.2 |
| N-H | O=Cc1ccc2c(c1)[N]C(S)=N2 + [H] | 397.4 |
| C-S | O=Cc1ccc2n[c][nH]c2c1 + [SH] | 385.9 |
| C-H | O=[C]c1ccc2nc(S)[nH]c2c1 + [H] | 381.4 |
| S-H | O=Cc1ccc2nc([S])[nH]c2c1 + [H] | 337.2 |

## CN(C)N1CC1

| bond | radicals formed | bond dissociation enthalpy (kJ/mol) |
| --- | --- | --- |
| C-H | CN(C)N1[CH]C1 + [H] | 442.9 |
| C-H | [CH2]N(C)N1CC1 + [H] | 399.6 |
| C-N | [CH3] + C[N]N1CC1 | 296.7 |
| N-N | C[N]C + C1C[N]1 | 246.0 |

## NCC=C=CCC(=O)O

| bond | radicals formed | bond dissociation enthalpy (kJ/mol) |
| --- | --- | --- |
| O-H | NCC=C=CCC([O])=O + [H] | 456.3 |
| C-O | NCC=C=CC[C]=O + [OH] | 456.1 |
| N-H | [NH]CC=C=CCC(=O)O + [H] | 423.0 |
| C-H | NCC=C=[C]CC(=O)O + [H] | 373.6 |
| C-H | NC[C]=C=CCC(=O)O + [H] | 371.2 |
| C-H | NCC=C=C[CH]C(=O)O + [H] | 346.8 |
| C-H | N[CH]C=C=CCC(=O)O + [H] | 342.7 |
| C-C | [CH2]C=C=CCN + O=[C]O | 332.3 |
| C-C | [CH]=C=CCN + [CH2]C(=O)O | 314.5 |
| C-N | [NH2] + [CH2]C=C=CCC(=O)O | 308.2 |
| C-C | [CH2]N + [CH]=C=CCC(=O)O | 302.8 |

## O=C(O)C1CCN(Cl)C(=O)C1

| bond | radicals formed | bond dissociation enthalpy (kJ/mol) |
| --- | --- | --- |
| O-H | [O]C(=O)C1CCN(Cl)C(=O)C1 + [H] | 462.5 |
| C-O | O=[C]C1CCN(Cl)C(=O)C1 + [OH] | 459.4 |
| C-H | O=C(O)C1[CH]CN(Cl)C(=O)C1 + [H] | 421.2 |
| C-H | O=C(O)C1[CH]C(=O)N(Cl)CC1 + [H] | 396.3 |
| C-H | O=C(O)C1C[CH]N(Cl)C(=O)C1 + [H] | 389.7 |
| C-H | O=C(O)[C]1CCN(Cl)C(=O)C1 + [H] | 381.1 |
| C-C | O=[C]O + O=C1C[CH]CCN1Cl | 379.4 |
| Cl-N | O=C1CC(C(=O)O)CC[N]1 + [Cl] | 264.2 |

## FC(F)CCCBr

| bond | radicals formed | bond dissociation enthalpy (kJ/mol) |
| --- | --- | --- |
| C-F | [F] + F[CH]CCCBr | 506.8 |
| C-H | FC(F)[CH]CCBr + [H] | 424.6 |
| C-H | F[C](F)CCCBr + [H] | 422.8 |
| C-H | FC(F)CC[CH]Br + [H] | 412.3 |
| C-H | FC(F)C[CH]CBr + [H] | 405.5 |
| C-C | F[CH]F + [CH2]CCBr | 401.0 |
| C-C | [CH2]C(F)F + [CH2]CBr | 375.1 |
| C-C | [CH2]CC(F)F + [CH2]Br | 375.0 |
| C-Br | [CH2]CCC(F)F + [Br] | 296.9 |